# Enthalpies of isomers (calculated, gas phase, 298.15 K)

## C8H12F2OS (±0.9 kJ/mol)

isomer: relative enthalpy (kJ/mol)
- C=C[C@@H](S/C=C\CCO)C(F)F: 2.7
- C=C[C@@H](S/C=C/CCO)C(F)F: 0.0

## C7H12O (±0.8 kJ/mol)

- C=C(C)/C=C(/O)CC: 13.8
- C=C(C)/C=C(\O)CC: 0.0

## C8H9NS (±1.9 kJ/mol)

- C=Cc1cc(S)ccc1N: 47.5
- c1cc2c(cn1)CCSC2: 9.7
- c1cc2c(cn1)CCCS2: 1.1
- c1cnc2c(c1)CCCS2: 0.0